Reaction enthalpies from bond strengths (computed, gas phase, 298.15 K, bond dissociation enthalpies in kcal/mol, ±0.7 kcal/mol)

CC(=O)NCOC(=O)NCCc1ccccc1 + BrBr -> CC(=O)NCOC(=O)NCBr + BrCc1ccccc1: ΔH -4.8 kcal/mol
  broken: C-C in CC(=O)NCOC(=O)NCCc1ccccc1 72.9, Br-Br in BrBr 46.0
  formed: C-Br in CC(=O)NCOC(=O)NCBr 65.2, C-Br in BrCc1ccccc1 58.5